Reaction enthalpies from bond strengths (computed, gas phase, 298.15 K, bond dissociation enthalpies in kJ/mol, ±2 kJ/mol):

CC(=O)c1nc(O)cs1 + Cl → CCl + O=Cc1nc(O)cs1
Broken: C-C in CC(=O)c1nc(O)cs1 370.5, Cl-H in Cl 431.1
Formed: C-Cl in CCl 349.7, C-H in O=Cc1nc(O)cs1 387.3
ΔH = 801.6 - 737.0 = 64.6 kJ/mol